Enthalpies of homolysis, calculated (gas phase, 298.15 K, machine-learned potential, ±1.9 kJ/mol)

**CP(C)c1ncsn1**

bond	radicals formed	enthalpy of homolysis (kJ/mol)
C-P	methyl radical, [CH3] + C[P]c1ncsn1	302
C-P	C[P]C + [c]1ncsn1	370
C-H	[CH2]P(C)c1ncsn1 + hydrogen atom, [H]	411
C-H	CP(C)c1n[c]sn1 + hydrogen atom, [H]	470

**CP(C)c1nn[nH]n1**

bond	radicals formed	enthalpy of homolysis (kJ/mol)
C-P	methyl radical, [CH3] + C[P]c1nn[nH]n1	301
C-P	C[P]C + [c]1nn[nH]n1	399
C-H	[CH2]P(C)c1nn[nH]n1 + hydrogen atom, [H]	413
N-H	CP(C)C1=N[N]N=N1 + hydrogen atom, [H]	425